Computed isomers (gas phase, 298.15 K, from a machine-learned potential, ±0.01 eV)

C8H16O3S:

| isomer | ΔH relative to the lowest isomer listed (eV) |
| --- | --- |
| CC(C)(C)/C=C/[C@H](O)S(C)(=O)=O | 0.000 |
| CC(C)(C)/C=C\[C@H](O)S(C)(=O)=O | 0.179 |

C7H14N2O3:

| isomer | ΔH relative to the lowest isomer listed (eV) |
| --- | --- |
| COCC/N=C(\CC(N)=O)OC | 0.000 |
| COCC/N=C(/CC(N)=O)OC | 0.097 |